Computed bonds broken and formed (isolated molecules, 298.15 K, bond dissociation enthalpies in kJ/mol, machine-learned potential, ±2 kJ/mol)

N#CCC=S + O → N#CC(O)C=S + [H][H]; broken C-H in N#CCC=S 325.5, O-H in O 496.4; formed C-O in N#CC(O)C=S 295.7, H-H in [H][H] 435.4; ΔH 821.9 - 731.1 = 90.8 kJ/mol

ON=Cc1ccno1 + CCl → CC(=NO)c1ccno1 + Cl; broken C-H in ON=Cc1ccno1 449.7, C-Cl in CCl 349.7; formed C-C in CC(=NO)c1ccno1 420.1, H-Cl in Cl 431.1; ΔH 799.4 - 851.2 = -51.8 kJ/mol

CS(=O)(=O)C1CCCC(Cc2ccccc2)C1 + CCl → CC1CCC(S(C)(=O)=O)CC1Cc1ccccc1 + Cl; broken C-H in CS(=O)(=O)C1CCCC(Cc2ccccc2)C1 417.1, C-Cl in CCl 349.7; formed C-C in CC1CCC(S(C)(=O)=O)CC1Cc1ccccc1 372.0, H-Cl in Cl 431.1; ΔH 766.8 - 803.1 = -36.3 kJ/mol